Conformers of CC(=O)N(C)C1([C@H](C)[C@H]2CCCc3sncc32)CCC1 (calculated, isolated molecules, atoms numbered as in the SMILES, hydrogens last, from a machine-learned potential, ±0.4 kJ/mol)

conformer	shape	relative energy (kJ/mol)
1	C1-C2-N4-C5 16°; C2-N4-C6-C7 -95°; N4-C6-C7-C8 -178°; C6-C7-C9-C10 74°	0.0
2	C1-C2-N4-C5 8°; C2-N4-C6-C7 -97°; N4-C6-C7-C8 -177°; C6-C7-C9-C10 75°	1.0
3	C1-C2-N4-C5 -2°; C2-N4-C6-C7 94°; N4-C6-C7-C8 62°; C6-C7-C9-C10 89°	2.1
4	C1-C2-N4-C5 -3°; C2-N4-C6-C7 -91°; N4-C6-C7-C8 69°; C6-C7-C9-C10 86°	7.4
5	C1-C2-N4-C5 12°; C2-N4-C6-C7 -95°; N4-C6-C7-C8 -170°; C6-C7-C9-C10 72°	9.5